Computed reaction enthalpies from bond strengths (gas phase, 298.15 K, bond dissociation enthalpies in kcal/mol, from a machine-learned potential, ±0.5 kcal/mol)

C=CC(=O)CN + hydrogen chloride (Cl) → NCC(=O)C=CCl + hydrogen ([H][H]); broken C-H in C=CC(=O)CN 110.2, Cl-H in hydrogen chloride (Cl) 103.0; formed C-Cl in NCC(=O)C=CCl 94.2, H-H in hydrogen ([H][H]) 104.1; ΔH 213.2 - 198.3 = 14.9 kcal/mol

CC(=O)CCC(=O)C=O + hydrogen fluoride (F) → O=CC(=O)CCC(=O)F + methane (C); broken C-C in CC(=O)CCC(=O)C=O 86.2, F-H in hydrogen fluoride (F) 136.3; formed C-F in O=CC(=O)CCC(=O)F 122.0, C-H in methane (C) 104.7; ΔH 222.5 - 226.7 = -4.2 kcal/mol

CC(=O)CNOC(C)=O + chlorine (ClCl) → hydrogen chloride (Cl) + CC(=O)CNOC(=O)CCl; broken H-C in CC(=O)CNOC(C)=O 98.7, Cl-Cl in chlorine (ClCl) 57.8; formed H-Cl in hydrogen chloride (Cl) 103.0, C-Cl in CC(=O)CNOC(=O)CCl 76.1; ΔH 156.5 - 179.1 = -22.6 kcal/mol

C=CCC(=O)OCS + bromine (BrBr) → O=C(CBr)OCS + C=CBr; broken C-C in C=CCC(=O)OCS 96.3, Br-Br in bromine (BrBr) 46.0; formed C-Br in O=C(CBr)OCS 62.6, C-Br in C=CBr 79.8; ΔH 142.3 - 142.4 = -0.1 kcal/mol